# Calculated molecules in contact (isolated molecules, best geometry found, against the relaxed molecules far apart, ±0.004 eV)

pair: binding energy (eV) | closest contact
propene, C=CC with formamide, NC=O: 0.191 | C···H 2.51 Å